Conformers (computed, gas phase, atoms numbered as in the SMILES, hydrogens last, ±0.1 kcal/mol)

NC(=O)[C@@H]1CCC[C@H]1N

conformer,shape,ΔE (kcal/mol)
1,H10-N1-C2-O3 166°; N1-C2-C4-C5 177°; C7-C8-N9-H20 51°; hydrogen bond N1-H···N9 2.18 Å,0.00
2,H10-N1-C2-O3 -180°; N1-C2-C4-C5 -52°; C7-C8-N9-H20 -60°,2.45
3,H10-N1-C2-O3 2°; N1-C2-C4-C5 -159°; C7-C8-N9-H20 53°,3.85
4,H10-N1-C2-O3 -172°; N1-C2-C4-C5 -92°; C7-C8-N9-H20 -53°,3.99

NC(=O)[C@@H]1CCC[C@@H]1OS(=O)(=O)O

conformer,shape,ΔE (kcal/mol)
1,H14-N1-C2-O3 -175°; N1-C2-C4-C5 -41°; C7-C8-O9-S10 111°; C8-O9-S10-O11 -53°; O9-S10-O13-H24 25°; hydrogen bond O13-H···O3 1.64 Å,0.00
2,H14-N1-C2-O3 -3°; N1-C2-C4-C5 -35°; C7-C8-O9-S10 119°; C8-O9-S10-O11 -154°; O9-S10-O13-H24 -44°; hydrogen bond O13-H···O3 1.69 Å,0.79
3,H14-N1-C2-O3 -1°; N1-C2-C4-C5 16°; C7-C8-O9-S10 161°; C8-O9-S10-O11 -46°; O9-S10-O13-H24 34°; hydrogen bond O13-H···O3 1.60 Å,1.24
4,H14-N1-C2-O3 10°; N1-C2-C4-C5 -152°; C7-C8-O9-S10 159°; C8-O9-S10-O11 73°; O9-S10-O13-H24 82°; hydrogen bond N1-H···O11 2.12 Å,4.64

NC(=O)[C@@H]1CCC[C@H]1OS(=O)(=O)O

conformer,shape,ΔE (kcal/mol)
1,H14-N1-C2-O3 2°; N1-C2-C4-C5 -1°; C7-C8-O9-S10 -152°; C8-O9-S10-O11 42°; O9-S10-O13-H24 71°; hydrogen bond O13-H···O3 1.61 Å,0.00
2,H14-N1-C2-O3 10°; N1-C2-C4-C5 -73°; C7-C8-O9-S10 178°; C8-O9-S10-O11 -64°; O9-S10-O13-H24 -78°; hydrogen bond O13-H···O3 1.68 Å,0.30
3,H14-N1-C2-O3 -1°; N1-C2-C4-C5 16°; C7-C8-O9-S10 -156°; C8-O9-S10-O11 41°; O9-S10-O13-H24 75°; hydrogen bond O13-H···O3 1.60 Å,0.64
4,H14-N1-C2-O3 -178°; N1-C2-C4-C5 -50°; C7-C8-O9-S10 -107°; C8-O9-S10-O11 52°; O9-S10-O13-H24 -20°; hydrogen bond O13-H···O3 1.65 Å,2.25
5,H14-N1-C2-O3 -17°; N1-C2-C4-C5 -162°; C7-C8-O9-S10 -178°; C8-O9-S10-O11 -70°; O9-S10-O13-H24 -86°; hydrogen bond N1-H···O11 2.15 Å,4.02

NC(=O)[C@@H]1CCC[C@@H]1O[N+](=O)[O-]

conformer,shape,ΔE (kcal/mol)
1,H13-N1-C2-O3 -178°; N1-C2-C4-C5 -150°; C7-C8-O9-N10 174°; C8-O9-N10-O11 -180°,0.00
2,H13-N1-C2-O3 13°; N1-C2-C4-C5 -161°; C7-C8-O9-N10 77°; C8-O9-N10-O11 -179°,1.01
3,H13-N1-C2-O3 -8°; N1-C2-C4-C5 -7°; C7-C8-O9-N10 80°; C8-O9-N10-O11 -178°,1.22
4,H13-N1-C2-O3 -164°; N1-C2-C4-C5 56°; C7-C8-O9-N10 80°; C8-O9-N10-O11 -178°; hydrogen bond N1-H···O9 2.20 Å,1.44
5,H13-N1-C2-O3 11°; N1-C2-C4-C5 -178°; C7-C8-O9-N10 80°; C8-O9-N10-O11 5°,2.13

NC(=O)[C@@H]1CCC[C@@H]1[N+](=O)[O-]

conformer,shape,ΔE (kcal/mol)
1,H12-N1-C2-O3 8°; N1-C2-C4-C5 -163°; C7-C8-N9-O10 3°; hydrogen bond N1-H···O11 2.29 Å,0.00
2,H12-N1-C2-O3 -166°; N1-C2-C4-C5 -28°; C7-C8-N9-O10 -90°,0.41
3,H12-N1-C2-O3 -9°; N1-C2-C4-C5 44°; C7-C8-N9-O10 129°,1.24
4,H12-N1-C2-O3 -164°; N1-C2-C4-C5 77°; C7-C8-N9-O10 -18°; hydrogen bond N1-H···O10 2.15 Å,3.74

NC(=O)[C@@H]1CCC[C@H]1[N+](=O)[O-]

conformer,shape,ΔE (kcal/mol)
1,H12-N1-C2-O3 172°; N1-C2-C4-C5 -173°; C7-C8-N9-O10 -176°; hydrogen bond N1-H···O10 2.20 Å,0.00
2,H12-N1-C2-O3 173°; N1-C2-C4-C5 -95°; C7-C8-N9-O10 -97°,1.57
3,H12-N1-C2-O3 166°; N1-C2-C4-C5 61°; C7-C8-N9-O10 69°,5.45